Computed bond lengths and angles (isolated molecules, atoms numbered as in the SMILES, hydrogens last)

c1cc2c(cn1)C[C@H]1CCCCC[C@@H]1CC2

bond: length (Å)
C1:C2: 1.389
C2:C3: 1.390
C3:C4: 1.397
C4:C5: 1.393
C5:N6: 1.335
C4-C7: 1.500
C7-C8: 1.543
C8-C9: 1.536
C9-C10: 1.530
C10-C11: 1.527
C11-C12: 1.527
C12-C13: 1.530
C13-C14: 1.536
C14-C15: 1.534
C15-C16: 1.533
N6:C1: 1.334
C14-C8: 1.538
C16-C3: 1.498
C1-H17: 1.083
C2-H18: 1.082
C5-H19: 1.085
C7-H20: 1.091
C7-H21: 1.095
C8-H22: 1.097
C9-H23: 1.095
C9-H24: 1.092
C10-H25: 1.093
C10-H26: 1.091
C11-H27: 1.092
C11-H28: 1.092
C12-H29: 1.093
C12-H30: 1.091
C13-H31: 1.095
C13-H32: 1.092
C14-H33: 1.099
C15-H34: 1.094
C15-H35: 1.092
C16-H36: 1.090
C16-H37: 1.094

angle: value (degrees)
C2-C1-N6: 123.4
C1-C2-C3: 119.6
C2-C3-C4: 117.8
C2-C3-C16: 121.7
C4-C3-C16: 120.6
C3-C4-C5: 117.8
C3-C4-C7: 121.8
C5-C4-C7: 120.4
C4-C5-N6: 124.9
C5-N6-C1: 116.5
C4-C7-C8: 114.9
C7-C8-C9: 108.5
C7-C8-C14: 111.6
C9-C8-C14: 114.3

N#Cc1ccc([C@H]2NC(=O)[C@H]2C#N)cc1

bond: length (Å)
N1#C2: 1.158
C2-C3: 1.435
C3:C4: 1.396
C4:C5: 1.386
C5:C6: 1.394
C6-C7: 1.499
C7-N8: 1.462
N8-C9: 1.366
C9=O10: 1.194
C9-C11: 1.557
C11-C12: 1.449
C12#N13: 1.156
C6:C14: 1.393
C14:C15: 1.387
C15:C3: 1.395
C11-C7: 1.573
C4-H16: 1.080
C5-H17: 1.081
C7-H18: 1.090
N8-H19: 1.007
C11-H20: 1.088
C14-H21: 1.082
C15-H22: 1.080

angle: value (degrees)
N1-C2-C3: 179.6
C2-C3-C4: 119.9
C2-C3-C15: 119.8
C4-C3-C15: 120.3
C3-C4-C5: 119.7
C4-C5-C6: 120.3
C5-C6-C7: 121.2
C5-C6-C14: 119.5
C7-C6-C14: 119.3
C6-C7-N8: 116.3
C6-C7-C11: 117.9
N8-C7-C11: 86.8
C7-N8-C9: 97.1
N8-C9-O10: 134.1

N#Cc1ccc([C@H]2NC(=O)[C@@H]2C#N)cc1

bond: length (Å)
N1#C2: 1.158
C2-C3: 1.435
C3:C4: 1.396
C4:C5: 1.387
C5:C6: 1.394
C6-C7: 1.500
C7-N8: 1.462
N8-C9: 1.367
C9=O10: 1.194
C9-C11: 1.557
C11-C12: 1.449
C12#N13: 1.156
C6:C14: 1.394
C14:C15: 1.387
C15:C3: 1.395
C11-C7: 1.567
C4-H16: 1.080
C5-H17: 1.081
C7-H18: 1.090
N8-H19: 1.007
C11-H20: 1.088
C14-H21: 1.082
C15-H22: 1.080

angle: value (degrees)
N1-C2-C3: 179.9
C2-C3-C4: 119.8
C2-C3-C15: 119.9
C4-C3-C15: 120.2
C3-C4-C5: 119.7
C4-C5-C6: 120.4
C5-C6-C7: 121.1
C5-C6-C14: 119.5
C7-C6-C14: 119.4
C6-C7-N8: 116.5
C6-C7-C11: 116.3
N8-C7-C11: 86.9
C7-N8-C9: 96.8
N8-C9-O10: 134.1

O=S(=O)(NC#C[C@H]1CCCC[C@H]1C(F)F)c1nnsn1

bond: length (Å)
O1=S2: 1.415
S2=O3: 1.417
S2-N4: 1.651
N4-C5: 1.362
C5#C6: 1.205
C6-C7: 1.466
C7-C8: 1.535
C8-C9: 1.523
C9-C10: 1.524
C10-C11: 1.525
C11-C12: 1.528
C12-C13: 1.509
C13-F14: 1.360
C13-F15: 1.369
S2-C16: 1.781
C16:N17: 1.363
N17:N18: 1.295
N18:S19: 1.654
S19:N20: 1.615
C12-C7: 1.542
N20:C16: 1.313
N4-H21: 1.012
C7-H22: 1.091
C8-H23: 1.093
C8-H24: 1.090
C9-H25: 1.090
C9-H26: 1.093
C10-H27: 1.090
C10-H28: 1.094
C11-H29: 1.090
C11-H30: 1.094
C12-H31: 1.094
C13-H32: 1.090

angle: value (degrees)
O1-S2-O3: 123.8
O1-S2-N4: 108.2
O1-S2-C16: 106.6
O3-S2-N4: 106.0
O3-S2-C16: 108.3
N4-S2-C16: 101.9
S2-N4-C5: 115.9
N4-C5-C6: 172.5
C5-C6-C7: 178.2
C6-C7-C8: 111.6
C6-C7-C12: 110.2
C8-C7-C12: 110.0
C7-C8-C9: 112.0
C8-C9-C10: 110.8